## Reaction energies (calculated, gas phase, 298.15 K, from a machine-learned potential, ±0.03 eV)

{"reaction": "CCc1cc(O)ncn1 + chlorine (ClCl) ⇌ Oc1cc(CCCl)ncn1 + hydrogen chloride (Cl)", "reaction_enthalpy_ev": -1.245, "delta_g_ev": -1.212}
{"reaction": "CCc1cc(O)ncn1 + chlorine (ClCl) ⇌ CCc1cc(O)nc(Cl)n1 + hydrogen chloride (Cl)", "reaction_enthalpy_ev": -1.308, "delta_g_ev": -1.284}
{"reaction": "CCc1cc(O)ncn1 + chlorine (ClCl) ⇌ CC(Cl)c1cc(O)ncn1 + hydrogen chloride (Cl)", "reaction_enthalpy_ev": -1.270, "delta_g_ev": -1.229}
{"reaction": "CCc1cc(O)ncn1 + nitric acid (O[N+](=O)[O-]) ⇌ CCc1ncnc(O)c1[N+](=O)[O-] + water (O)", "reaction_enthalpy_ev": -1.000, "delta_g_ev": -0.904}
{"reaction": "CCc1cc(O)ncn1 + nitric acid (O[N+](=O)[O-]) ⇌ CCc1cc(O)nc([N+](=O)[O-])n1 + water (O)", "reaction_enthalpy_ev": -1.106, "delta_g_ev": -1.053}
{"reaction": "CCc1cc(O)ncn1 + chlorine (ClCl) ⇌ CCc1ncnc(O)c1Cl + hydrogen chloride (Cl)", "reaction_enthalpy_ev": -1.138, "delta_g_ev": -1.109}